## Enthalpies of isomers, calculated (isolated molecules, 298.15 K)

### C6H10O3S (±0.2 kcal/mol)

isomer	relative enthalpy (kcal/mol)
CO/C=C/[C@H](C=O)[S@@](C)=O	0.0
CO/C=C/[C@H](C=O)[S@](C)=O	0.2
CO/C=C\[C@H](C=O)[S@@](C)=O	0.5
CO/C=C\[C@H](C=O)[S@](C)=O	0.9

### C13H13FO (±0.2 kcal/mol)

isomer	relative enthalpy (kcal/mol)
CC(=O)/C(=C/c1ccc(F)cc1)C1CC1	0.0
CC(=O)/C(=C\c1ccc(F)cc1)C1CC1	1.0

### C10H24N2OSSi (±0.7 kcal/mol)

isomer	relative enthalpy (kcal/mol)
CO[C@]1(N)C[C@H](N)[C@@H]([Si](C)(C)C)CCS1	0.0
COC[Si](C)(C)[C@H]1N[C@@H](N(C)C)CCS1	21.1

### C9H15NO (±0.2 kcal/mol)

isomer	relative enthalpy (kcal/mol)
C=C[C@H]1CC[C@H](C(C)=O)CN1	0.0
C=C[C@H]1CC[C@@H](C(C)=O)CN1	1.6